**Computed tautomers (gas phase, 298.15 K, ±0.3 kcal/mol)**

tautomer A: tautomer B; ΔH (A to B) (kcal/mol); ΔG (A to B) (kcal/mol)
COCOC(O)C(C)=O: COCOC(=O)C(C)O; -10.9; -10.3
COCOC(O)=C(C)O: COCOC(=O)C(C)O; -23.1; -23.3
C=C(O)C(O)OCOC: COCOC(=O)C(C)O; -23.5; -23.7
CN=c1[nH]nno1: CNc1nnno1; -15.7; -14.8
CN=c1nn[nH]o1: CNc1nnno1; -31.2; -31.1
C=C(C)C=C(O)Br: C=C(C)CC(=O)Br; -18.7; -18.6
NC(=CS)C1CC1: N=C(CS)C1CC1; -1.0; -0.8
NC(C=S)C1CC1: N=C(CS)C1CC1; -10.5; -10.6
NC(CS)=C1CC1: N=C(CS)C1CC1; -13.2; -12.8